Computed positions (Å) and forces (meV/Å, ±9), distorted molecules. Atoms in the order of the SMILES, hydrogens last

## COC[C@@H]1CC[C@@H]([C@@H]2CO2)C1=O

Energy above the relaxed shape: 4234 meV

atom	x (Å)	y (Å)	z (Å)	Fx (meV/Å)	Fy (meV/Å)	Fz (meV/Å)
C1	1.882	2.913	1.187	-513	-892	1899
O2	1.363	1.664	0.708	251	894	2323
C3	0.514	1.139	1.784	100	-2135	-6612
C4	0.020	-0.126	1.026	-6313	-1265	3481
C5	0.928	-1.184	0.558	-3233	-1556	-4069
C6	0.986	-0.832	-0.967	2682	469	-2811
C7	-0.466	-0.356	-1.453	1097	-5572	4967
C8	-1.312	-1.635	-1.673	2254	166	-2837
C9	-2.698	-1.579	-1.365	-3160	-3506	-4720
O10	-1.821	-2.373	-0.591	-81	930	1660
C11	-1.000	0.201	-0.182	970	5047	1474
O12	-1.778	1.192	-0.171	1346	-3046	440
H13	0.970	3.557	1.436	1496	-240	-568
H14	2.483	3.195	0.334	327	989	454
H15	2.480	2.769	2.249	-1081	380	-2742
H16	1.080	0.714	2.514	1540	-72	2838
H17	-0.263	1.834	1.903	-1021	661	1053
H18	-0.704	-0.690	1.849	1328	1445	-1678
H19	1.807	-1.192	1.029	3631	41	1502
H20	0.499	-2.268	0.574	385	2053	484
H21	1.313	-1.721	-1.635	-539	1218	1152
H22	1.839	-0.007	-1.204	-2209	-1639	734
H23	-0.551	0.306	-2.189	-149	2460	-3131
H24	-0.946	-2.295	-2.512	-445	819	892
H25	-3.341	-2.420	-2.242	1373	2949	2926
H26	-3.173	-0.622	-1.150	-35	-594	889

Bond to hydrogen, length, relaxed length, force on H away from its neighbour:
C1–H13 1.144 1.094 -1451
C1–H14 1.081 1.086 82
C1–H15 1.227 1.094 -2944
C3–H16 1.017 1.097 2925
C3–H17 1.049 1.097 1313
C4–H18 1.233 1.091 -2561
C5–H19 0.997 1.089 3909
C5–H20 1.166 1.089 -2044
C6–H21 1.159 1.089 -1750
C6–H22 1.210 1.088 -2818
C7–H23 0.994 1.091 3971
C8–H24 1.128 1.086 -1287
C9–H25 1.375 1.082 -4313
C9–H26 1.090 1.082 -331

## C=C/C=C(/S)C(=O)C(=C)C

Energy above the relaxed shape: 4511 meV

atom	x (Å)	y (Å)	z (Å)	Fx (meV/Å)	Fy (meV/Å)	Fz (meV/Å)
C1	-0.315	-0.763	3.137	484	-398	3488
C2	0.028	-0.349	1.949	732	1204	-2568
C3	1.210	-1.108	1.199	-10088	15046	-8216
C4	1.343	-0.585	-0.100	4677	-7871	4815
S5	2.576	-1.616	-0.994	-1223	-906	776
C6	0.874	0.416	-0.884	-3638	4446	-1602
O7	1.553	1.346	-1.262	1369	529	-382
C8	-0.558	0.466	-1.201	-5455	-3246	-1162
C9	-1.369	-0.731	-1.102	-1758	8623	-2647
C10	-1.267	1.705	-1.802	6871	1466	-1156
H11	0.341	-1.524	3.639	-1020	478	-485
H12	-0.977	-0.187	3.820	236	-713	-807
H13	-0.579	0.610	1.533	1910	-2546	471
H14	1.563	-1.784	1.637	5840	-10026	5823
H15	3.086	-0.582	-1.524	1165	1572	-1144
H16	-2.498	-0.612	-1.389	2484	-713	648
H17	-0.931	-1.492	-0.700	1931	-5021	2175
H18	-1.078	2.548	-1.124	-359	-109	-112
H19	-2.198	1.768	-2.232	-2309	-973	-322
H20	-0.519	2.049	-2.760	-1850	-844	2406

Bond to hydrogen, length, relaxed length, force on H away from its neighbour:
C1–H11 1.123 1.081 -1136
C1–H12 1.112 1.080 -1006
C2–H13 1.209 1.083 -3141
C3–H14 0.879 1.085 12951
S5–H15 1.269 1.339 2227
C9–H16 1.171 1.081 -2626
C9–H17 0.966 1.079 5738
C10–H18 1.098 1.089 -215
C10–H19 1.027 1.088 2167
C10–H20 1.263 1.088 -3150